Enthalpies of isomers, computed (gas phase, 298.15 K)

**C8H8O3 (±0.2 kcal/mol)**

isomer: relative enthalpy (kcal/mol)
C=C/C=C(\C(=O)C=O)[C@H]1CO1: 1.3
C=C/C=C(/C(=O)C=O)[C@H]1CO1: 0.0

**C13H20ClF2NO (±0.3 kcal/mol)**

C[C@]12CCC[C@H]1C[C@H]1[C@H](C(F)F)O[C@@H](Cl)N[C@H]1C2: 2.5
C[C@]12CCC[C@H]1C[C@H]1[C@H](C(F)F)O[C@H](Cl)N[C@H]1C2: 2.3
C[C@]12CCC[C@H]1C[C@H]1[C@H](C2)N[C@@H](Cl)O[C@@H]1C(F)F: 2.1
C[C@]12CCC[C@H]1C[C@H]1[C@@H](C2)N[C@H](Cl)O[C@@H]1C(F)F: 0.0

**C4H8F3NO3S (±0.5 kcal/mol)**

COCS(=O)(=O)NCC(F)(F)F: 20.4
C[S@](=O)C[C@@](N)(O)OC(F)(F)F: 5.2
CS(=O)(=O)C[C@H](N)OC(F)(F)F: 1.1
CS(=O)(=O)C[C@](N)(O)C(F)(F)F: 0.0

**C15H21N3 (±0.3 kcal/mol)**

C#Cc1cccc2c1N[C@H](CN)N[C@@H]2C(C)(C)C: 0.7
C#Cc1cccc2c1N[C@H](CN)N[C@H]2C(C)(C)C: 0.0

**C11H20OS (±0.6 kcal/mol)**

CC(C)(C)CC(=S)OCC1CCC1: 27.1
CC(C)(C)COC(=S)CC1CCC1: 25.8
CS[C@H]1CCC(=O)[C@H](C(C)(C)C)C1: 0.0

**C5H6F6N2O (±0.6 kcal/mol)**

CN[C@H]1[C@@H](OC(F)(F)F)[N@]1C(F)(F)F: 49.0
FC(F)(F)O[C@H]1CNN[C@@H]1C(F)(F)F: 43.8
N[C@H](C(=O)NCC(F)(F)F)C(F)(F)F: 7.0
O=C(NCC(F)(F)F)NCC(F)(F)F: 0.0

**C7H9NO2 (±0.2 kcal/mol)**

CC(=O)O/C=C(\C)CC#N: 0.1
CC(=O)O/C=C(/C)CC#N: 0.0

**C9H17NO3S2 (±0.2 kcal/mol)**

NS(=O)(=O)[C@H]1O[C@H]2CCCCC[C@H]2CS1: 1.7
NS(=O)(=O)[C@H]1O[C@H]2CCCCC[C@@H]2CS1: 0.9
NS(=O)(=O)[C@H]1O[C@@H]2CCCCC[C@@H]2CS1: 0.6
NS(=O)(=O)[C@H]1O[C@@H]2CCCCC[C@H]2CS1: 0.0